## Bond strengths, calculated (isolated molecules, 298.15 K, some bonds left out, ±2 kJ/mol)

### CC(=O)C1CC(Cl)C1

| bond | radicals formed | bond dissociation enthalpy (kJ/mol) |
| --- | --- | --- |
| C-C | C[C]=O (acetyl radical) + ClC1C[CH]C1 | 353.8 |
| C-C | [CH3] (methyl radical) + O=[C]C1CC(Cl)C1 | 355.3 |
| C-Cl | CC(=O)C1C[CH]C1 + [Cl] (chlorine atom) | 362.5 |
| C-H | CC(=O)[C]1CC(Cl)C1 + [H] (hydrogen atom) | 384.2 |
| C-H | [CH2]C(=O)C1CC(Cl)C1 + [H] (hydrogen atom) | 402.3 |
| C-H | CC(=O)C1C[C](Cl)C1 + [H] (hydrogen atom) | 407.8 |
| C-H | CC(=O)C1[CH]C(Cl)C1 + [H] (hydrogen atom) | 420.0 |

### CS(=O)(=O)c1ncc(C=O)cn1

| bond | radicals formed | bond dissociation enthalpy (kJ/mol) |
| --- | --- | --- |
| C-S | C[S](=O)=O + O=Cc1cn[c]nc1 | 305.7 |
| C-S | [CH3] (methyl radical) + O=Cc1cnc([S](=O)=O)nc1 | 310.0 |
| C-H | CS(=O)(=O)c1ncc([C]=O)cn1 + [H] (hydrogen atom) | 382.8 |
| C-C | CS(=O)(=O)c1nc[c]cn1 + [CH]=O (formyl radical) | 409.8 |
| C-H | [CH2]S(=O)(=O)c1ncc(C=O)cn1 + [H] (hydrogen atom) | 439.7 |
| C-H | CS(=O)(=O)c1n[c]c(C=O)cn1 + [H] (hydrogen atom) | 451.0 |

### C=C(O)Cc1ccc(Cl)cc1

| bond | radicals formed | bond dissociation enthalpy (kJ/mol) |
| --- | --- | --- |
| C-H | C=C(O)[CH]c1ccc(Cl)cc1 + [H] (hydrogen atom) | 352.2 |
| O-H | C=C([O])Cc1ccc(Cl)cc1 + [H] (hydrogen atom) | 357.0 |
| C-C | C=[C]O + [CH2]c1ccc(Cl)cc1 | 375.1 |
| C-C | [CH2]C(=C)O + Clc1cc[c]cc1 | 383.1 |
| C-Cl | C=C(O)Cc1cc[c]cc1 + [Cl] (chlorine atom) | 406.3 |
| C-O | C=[C]Cc1ccc(Cl)cc1 + [OH] (hydroxyl radical) | 459.1 |
| C-H | C=C(O)Cc1[c]cc(Cl)cc1 + [H] (hydrogen atom) | 473.0 |
| C-H | [CH]=C(O)Cc1ccc(Cl)cc1 + [H] (hydrogen atom) | 475.2 |
| C-H | C=C(O)Cc1c[c]c(Cl)cc1 + [H] (hydrogen atom) | 478.6 |

### OB(O)C1CCSCC1

| bond | radicals formed | bond dissociation enthalpy (kJ/mol) |
| --- | --- | --- |
| C-H | OB(O)[C]1CCSCC1 + [H] (hydrogen atom) | 379.6 |
| C-H | OB(O)C1C[CH]SCC1 + [H] (hydrogen atom) | 390.0 |
| C-H | OB(O)C1[CH]CSCC1 + [H] (hydrogen atom) | 405.9 |
| C-B | O[B]O + [CH]1CCSCC1 | 417.6 |
| O-H | [O]B(O)C1CCSCC1 + [H] (hydrogen atom) | 473.5 |
| B-O | [OH] (hydroxyl radical) + O[B]C1CCSCC1 | 622.2 |

### CC(=O)Nc1nc(C(C)=O)cc(S(C)(=O)=O)n1

| bond | radicals formed | bond dissociation enthalpy (kJ/mol) |
| --- | --- | --- |
| C-S | CC(=O)Nc1nc(C(C)=O)cc([S](=O)=O)n1 + [CH3] (methyl radical) | 305.2 |
| C-S | CC(=O)Nc1n[c]cc(C(C)=O)n1 + C[S](=O)=O | 307.8 |
| C-C | [CH3] (methyl radical) + CC(=O)c1cc(S(C)(=O)=O)nc(N[C]=O)n1 | 373.1 |
| C-C | CC(=O)Nc1n[c]cc(S(C)(=O)=O)n1 + C[C]=O (acetyl radical) | 383.4 |
| C-N | C[C]=O (acetyl radical) + CC(=O)c1cc(S(C)(=O)=O)nc([NH])n1 | 384.8 |
| C-H | [CH2]C(=O)c1cc(S(C)(=O)=O)nc(NC(C)=O)n1 + [H] (hydrogen atom) | 399.1 |
| C-H | [CH2]C(=O)Nc1nc(C(C)=O)cc(S(C)(=O)=O)n1 + [H] (hydrogen atom) | 412.2 |
| C-H | [CH2]S(=O)(=O)c1cc(C(C)=O)nc(NC(C)=O)n1 + [H] (hydrogen atom) | 438.8 |
| N-H | CC(=O)[N]c1nc(C(C)=O)cc(S(C)(=O)=O)n1 + [H] (hydrogen atom) | 445.2 |
| C-N | CC([NH])=O + CC(=O)c1cc(S(C)(=O)=O)n[c]n1 | 474.7 |
| C-H | CC(=O)Nc1nc(C(C)=O)[c]c(S(C)(=O)=O)n1 + [H] (hydrogen atom) | 501.3 |

### CCc1cc(C(C)(C)C)on1

| bond | radicals formed | bond dissociation enthalpy (kJ/mol) |
| --- | --- | --- |
| C-C | CCc1cc([C](C)C)on1 + [CH3] (methyl radical) | 314.9 |
| C-C | [CH3] (methyl radical) + [CH2]c1cc(C(C)(C)C)on1 | 338.5 |
| C-H | C[CH]c1cc(C(C)(C)C)on1 + [H] (hydrogen atom) | 377.9 |
| C-H | [CH2]Cc1cc(C(C)(C)C)on1 + [H] (hydrogen atom) | 425.8 |
| C-H | [CH2]C(C)(C)c1cc(CC)no1 + [H] (hydrogen atom) | 431.2 |
| C-C | [CH2]C (ethyl radical) + CC(C)(C)c1c[c]no1 | 452.7 |
| C-C | CCc1c[c]on1 + C[C](C)C (tert-butyl radical) | 454.6 |
| C-H | CCc1[c]c(C(C)(C)C)on1 + [H] (hydrogen atom) | 504.2 |

### CC(=Cc1ccc(C#N)cc1)C(F)(F)F

| bond | radicals formed | bond dissociation enthalpy (kJ/mol) |
| --- | --- | --- |
| C-H | [CH2]C(=Cc1ccc(C#N)cc1)C(F)(F)F + [H] (hydrogen atom) | 361.6 |
| C-H | CC(=[C]c1ccc(C#N)cc1)C(F)(F)F + [H] (hydrogen atom) | 429.9 |
| C-C | [CH3] (methyl radical) + N#Cc1ccc(C=[C]C(F)(F)F)cc1 | 433.9 |
| C-C | C[C]=Cc1ccc(C#N)cc1 + F[C](F)F | 437.2 |
| C-F | CC(=Cc1ccc(C#N)cc1)[C](F)F + [F] (fluorine atom) | 471.9 |
| C-H | CC(=Cc1[c]cc(C#N)cc1)C(F)(F)F + [H] (hydrogen atom) | 476.1 |
| C-H | CC(=Cc1c[c]c(C#N)cc1)C(F)(F)F + [H] (hydrogen atom) | 479.7 |
| C-C | [CH]=C(C)C(F)(F)F + N#Cc1cc[c]cc1 | 487.9 |
| C-C | CC(=Cc1cc[c]cc1)C(F)(F)F + [C]#N | 558.2 |

### COC(=O)C1CC(=O)N(C(C)(C)C)C1

| bond | radicals formed | bond dissociation enthalpy (kJ/mol) |
| --- | --- | --- |
| C-C | COC(=O)C1CC(=O)N([C](C)C)C1 + [CH3] (methyl radical) | 349.9 |
| C-O | [CH3] (methyl radical) + CC(C)(C)N1CC(C([O])=O)CC1=O | 367.3 |
| C-H | COC(=O)[C]1CC(=O)N(C(C)(C)C)C1 + [H] (hydrogen atom) | 377.6 |
| C-C | CO[C]=O + CC(C)(C)N1C[CH]CC1=O | 381.1 |
| C-N | COC(=O)C1C[N]C(=O)C1 + C[C](C)C (tert-butyl radical) | 381.4 |
| C-H | COC(=O)C1[CH]N(C(C)(C)C)C(=O)C1 + [H] (hydrogen atom) | 383.7 |
| C-H | COC(=O)C1[CH]C(=O)N(C(C)(C)C)C1 + [H] (hydrogen atom) | 399.2 |
| C-H | [CH2]OC(=O)C1CC(=O)N(C(C)(C)C)C1 + [H] (hydrogen atom) | 416.9 |
| C-O | C[O] (methoxy radical) + CC(C)(C)N1CC([C]=O)CC1=O | 421.5 |
| C-H | [CH2]C(C)(C)N1CC(C(=O)OC)CC1=O + [H] (hydrogen atom) | 429.9 |